## Enthalpies of isomers, computed (isolated molecules, 298.15 K)

### C8H16BNO3S (±3 kJ/mol)

isomer: relative enthalpy (kJ/mol)
N[C@H]1SCCC[C@H]2O[C@@H](B(O)O)C[C@@H]21: 0.0
OB(O)CO[C@H]1C[C@H]2SCCC[C@@H]2N1: 0.1
C=COC[C@H]1[C@@H](NC)CS[C@@H]1B(O)O: 86.7

### C8H10O3 (±2 kJ/mol)

C=C/C=C(\C)C(=O)CC(=O)O: 0.0
C=C/C=C(\OC(C)=O)C(C)=O: 30.8
C#CCC(=O)CC(=O)CCO: 159.6
C=C/C=C(/C=O)C(=O)COC: 159.9

### C8H15ClOS (±0.9 kJ/mol)

C[S@](=O)CC[C@@H](Cl)C1CCC1: 0.0
C[S@](=O)CC[C@H](Cl)C1CCC1: 1.8

### C6H9NO3 (±0.8 kJ/mol)

CC(=O)OC/N=C/CC=O: 0.0
CC(=O)OC/N=C\CC=O: 11.8

### C12H18BN6O3PS (±1.4 kJ/mol)

Cc1nsnc1[C@](c1nnc2c(n1)[C@H](B(O)O)C2)([C@H](N)O)P(C)C: 0.0
Cc1nsnc1[C@](c1nnc2c(n1)[C@@H](B(O)O)C2)([C@H](N)O)P(C)C: 12.5
Cc1nsnc1[C@](c1nnc2c(n1)[C@H](B(O)O)C2)([C@@H](N)O)P(C)C: 15.5
Cc1nsnc1[C@](c1nnc2c(n1)[C@@H](B(O)O)C2)([C@@H](N)O)P(C)C: 23.2

### C5H5N5O2S (±2 kJ/mol)

N#CNNc1c(N)nsc1C(=O)O: 0.0
NS(=O)(=O)c1ccc2[nH]nnc2n1: 23.6
NS(=O)(=O)c1cnnc2n[nH]cc12: 104.6
COc1csnc1Oc1nn[nH]n1: 154.6